Heats of reaction (computed, isolated molecules, 298.15 K, ±0.03 eV)

reaction,type,heat of reaction (eV),Gibbs energy of reaction (eV)
CC1CCCC(C#N)N1 + C -> C#N + CC1CCCC(C)N1,exchange of groups with methane,0.338,0.325
CC1CCCC(C#N)N1 + ClCl -> CC1CC(Cl)CC(C#N)N1 + Cl,chlorination of a saturated carbon,-1.291,-1.265
CC1CCCC(C#N)N1 + ClCl -> CC1NC(C#N)CCC1Cl + Cl,chlorination of a saturated carbon,-1.334,-1.310
CC1CCCC(C#N)N1 + O -> CC1CCCC(C(N)=O)N1,addition of water to the C≡N bond,-0.841,-0.349